**Calculated tautomers (isolated molecules, 298.15 K, from a machine-learned potential, ±0.5 kcal/mol)**

tautomer A	tautomer B	ΔH (A to B) (kcal/mol)	ΔG (A to B) (kcal/mol)	B at equilibrium (%)
CC1=NC(C(N)=O)C=N1	Cc1nc(C(N)=O)c[nH]1	-18.5	-19.0	>99
Cc1nc(C(=N)O)c[nH]1	Cc1nc(C(N)=O)c[nH]1	-12.7	-13.3	>99
C=C1N=CC(C(=N)O)N1	Cc1nc(C(N)=O)c[nH]1	-41.9	-43.1	>99
CC1=NC(=C(N)O)C=N1	Cc1nc(C(N)=O)c[nH]1	-20.8	-21.0	>99
N=CCC=CCc1ccccc1	NC=CC=CCc1ccccc1	-3.2	-3.2	>99
C=C(O)OC=C(O)NCC(F)(F)F	CC(=O)OCC(=O)NCC(F)(F)F	-51.3	-51.5	>99
C=C(O)OCC(=O)NCC(F)(F)F	CC(=O)OCC(=O)NCC(F)(F)F	-25.6	-26.1	>99
CC(=O)OCC(O)=NCC(F)(F)F	CC(=O)OCC(=O)NCC(F)(F)F	-11.1	-11.4	>99
C=C(O)OCC(O)=NCC(F)(F)F	CC(=O)OCC(=O)NCC(F)(F)F	-39.7	-40.4	>99